# Conformers (calculated, gas phase, atoms numbered as in the SMILES, hydrogens last, ±0.1 kcal/mol)

## CCO[C@@H]1CCC[C@@H]2CC[C@]2(C[C@@H]2CCCN2)C1

conformer  shape                                                                             energy above the lowest (kcal/mol)
1          C1-C2-O3-C4 -174°; C2-O3-C4-C5 -78°; C10-C11-C12-C13 -75°; C11-C12-C13-C14 -87°   0.00
2          C1-C2-O3-C4 -178°; C2-O3-C4-C5 -156°; C10-C11-C12-C13 49°; C11-C12-C13-C14 -81°   1.17
3          C1-C2-O3-C4 172°; C2-O3-C4-C5 -169°; C10-C11-C12-C13 -85°; C11-C12-C13-C14 -179°  1.53
4          C1-C2-O3-C4 177°; C2-O3-C4-C5 -83°; C10-C11-C12-C13 175°; C11-C12-C13-C14 -70°    1.65
5          C1-C2-O3-C4 79°; C2-O3-C4-C5 -156°; C10-C11-C12-C13 174°; C11-C12-C13-C14 -71°    1.79

## CCO[C@@H]1CCC[C@H]2CC[C@@]2(C[C@@H]2CCCN2)C1

conformer  shape                                                                                                             energy above the lowest (kcal/mol)
1          C1-C2-O3-C4 -170°; C2-O3-C4-C5 -71°; C10-C11-C12-C13 63°; C11-C12-C13-C14 -180°; hydrogen bond N17-H···O3 2.16 Å  0.00
2          C1-C2-O3-C4 179°; C2-O3-C4-C5 -83°; C10-C11-C12-C13 -169°; C11-C12-C13-C14 -91°                                   2.43
3          C1-C2-O3-C4 179°; C2-O3-C4-C5 64°; C10-C11-C12-C13 79°; C11-C12-C13-C14 -62°                                      2.71
4          C1-C2-O3-C4 -176°; C2-O3-C4-C5 -150°; C10-C11-C12-C13 81°; C11-C12-C13-C14 -62°                                   2.99
5          C1-C2-O3-C4 -85°; C2-O3-C4-C5 -87°; C10-C11-C12-C13 -36°; C11-C12-C13-C14 -158°                                   3.11

## CCO[C@@H]1CCC[C@H]2CC[C@@]2(C[C@H]2CCCN2)C1

conformer  shape                                                                             energy above the lowest (kcal/mol)
1          C1-C2-O3-C4 -178°; C2-O3-C4-C5 -81°; C10-C11-C12-C13 80°; C11-C12-C13-C14 -177°   0.00
2          C1-C2-O3-C4 180°; C2-O3-C4-C5 -156°; C10-C11-C12-C13 84°; C11-C12-C13-C14 179°    1.40
3          C1-C2-O3-C4 -177°; C2-O3-C4-C5 -154°; C10-C11-C12-C13 84°; C11-C12-C13-C14 -174°  1.91
4          C1-C2-O3-C4 -170°; C2-O3-C4-C5 -67°; C10-C11-C12-C13 74°; C11-C12-C13-C14 89°     2.24
5          C1-C2-O3-C4 82°; C2-O3-C4-C5 -155°; C10-C11-C12-C13 -66°; C11-C12-C13-C14 160°    2.65

## O=C(O)c1cccc(C(=O)C[N+](=O)[O-])c1

conformer  shape                                                                                          energy above the lowest (kcal/mol)
1          O1-C2-O3-H16 0°; O1-C2-C4-C5 180°; C7-C8-C9-O10 1°; C8-C9-C11-N12 180°; C9-C11-N12-O13 90°     0.00
2          O1-C2-O3-H16 -1°; O1-C2-C4-C5 -2°; C7-C8-C9-O10 -12°; C8-C9-C11-N12 -57°; C9-C11-N12-O13 -44°  0.51
3          O1-C2-O3-H16 0°; O1-C2-C4-C5 -177°; C7-C8-C9-O10 13°; C8-C9-C11-N12 57°; C9-C11-N12-O13 39°    0.65
4          O1-C2-O3-H16 0°; O1-C2-C4-C5 1°; C7-C8-C9-O10 -166°; C8-C9-C11-N12 55°; C9-C11-N12-O13 -135°   0.72
5          O1-C2-O3-H16 0°; O1-C2-C4-C5 179°; C7-C8-C9-O10 165°; C8-C9-C11-N12 -55°; C9-C11-N12-O13 135°  1.09

## FC(F)(F)Oc1cc(CCCc2ccc3ccccc3c2)n[nH]1

conformer  shape                                                                                         energy above the lowest (kcal/mol)
1          F1-C2-O5-C6 176°; C2-O5-C6-C7 64°; C7-C8-C9-C10 -128°; C8-C9-C10-C11 57°; C9-C10-C11-C12 54°  0.00
2          F1-C2-O5-C6 175°; C2-O5-C6-C7 62°; C7-C8-C9-C10 -132°; C8-C9-C10-C11 56°; C9-C10-C11-C12 53°  0.03
3          F1-C2-O5-C6 60°; C2-O5-C6-C7 18°; C7-C8-C9-C10 116°; C8-C9-C10-C11 -77°; C9-C10-C11-C12 58°   0.40
4          F1-C2-O5-C6 179°; C2-O5-C6-C7 5°; C7-C8-C9-C10 75°; C8-C9-C10-C11 67°; C9-C10-C11-C12 67°     0.60
5          F1-C2-O5-C6 59°; C2-O5-C6-C7 10°; C7-C8-C9-C10 -66°; C8-C9-C10-C11 -65°; C9-C10-C11-C12 -67°  0.90

## OB(O)c1cc(-c2cccs2)[nH]n1

conformer  shape                                                                     energy above the lowest (kcal/mol)
1          H14-O1-B2-O3 180°; O1-B2-O3-H15 0°; O1-B2-C4-C5 -179°; C5-C6-C7-C8 -29°   0.00
2          H14-O1-B2-O3 -180°; O1-B2-O3-H15 180°; O1-B2-C4-C5 180°; C5-C6-C7-C8 -5°  2.93
3          H14-O1-B2-O3 1°; O1-B2-O3-H15 -178°; O1-B2-C4-C5 -170°; C5-C6-C7-C8 151°  4.82